Reaction enthalpies from bond strengths (computed, gas phase, 298.15 K, bond dissociation enthalpies in kcal/mol, machine-learned potential, ±0.7 kcal/mol):

CC(=O)OCNC(=O)Cc1ccc(F)cc1 + hydrogen peroxide, OO → O=C(Cc1ccc(F)cc1)NO + CC(=O)OCO: ΔH -21.5 kcal/mol
  broken: N-C in CC(=O)OCNC(=O)Cc1ccc(F)cc1 100.2, O-O in hydrogen peroxide, OO 50.1
  formed: N-O in O=C(Cc1ccc(F)cc1)NO 71.1, C-O in CC(=O)OCO 100.7